## Conformers of CC#Cc1ccc(CC(=O)O)s1 (computed, isolated molecules, atoms numbered as in the SMILES, hydrogens last, ±0.1 kcal/mol)

conformer: shape | ΔE (kcal/mol)
1: C6-C7-C8-C9 -104°; C7-C8-C9-O10 0°; C8-C9-O11-H20 -180° | 0.00
2: C6-C7-C8-C9 92°; C7-C8-C9-O10 99°; C8-C9-O11-H20 177° | 0.03
3: C6-C7-C8-C9 92°; C7-C8-C9-O10 161°; C8-C9-O11-H20 5° | 2.25
4: C6-C7-C8-C9 103°; C7-C8-C9-O10 1°; C8-C9-O11-H20 -1° | 5.32